Tautomers, computed (gas phase, 298.15 K, ±0.9 kcal/mol)

tautomer A: tautomer B; ΔH (A to B) (kcal/mol); ΔG (A to B) (kcal/mol); B at equilibrium (%)
C=C(O)C(=C(O)OC)c1cc(Oc2nnon2)cc(N)c1F: COC(=O)C(C(C)=O)c1cc(Oc2nnon2)cc(N)c1F; -28.5; -28.9; >99
COC(=O)C(=C(C)O)c1cc(Oc2nnon2)cc(N)c1F: COC(=O)C(C(C)=O)c1cc(Oc2nnon2)cc(N)c1F; 4.5; 3.5; <1
C=C(O)C(C(=O)OC)c1cc(Oc2nnon2)cc(N)c1F: COC(=O)C(C(C)=O)c1cc(Oc2nnon2)cc(N)c1F; -11.4; -12.4; >99